Calculated bond lengths and angles (isolated molecules, atoms numbered as in the SMILES, hydrogens last)

Cc1ccc(O[C@H](C)C(C)(C)C)c(OC(C)C)c1

| bond | length (Å) |
| --- | --- |
| C1-C2 | 1.503 |
| C2:C3 | 1.387 |
| C3:C4 | 1.396 |
| C4:C5 | 1.390 |
| C5-O6 | 1.359 |
| O6-C7 | 1.429 |
| C7-C8 | 1.519 |
| C7-C9 | 1.537 |
| C9-C10 | 1.528 |
| C9-C11 | 1.528 |
| C9-C12 | 1.528 |
| C5:C13 | 1.408 |
| C13-O14 | 1.368 |
| O14-C15 | 1.440 |
| C15-C16 | 1.516 |
| C15-C17 | 1.510 |
| C13:C18 | 1.384 |
| C18:C2 | 1.397 |

| angle | value (degrees) |
| --- | --- |
| C1-C2-C3 | 121.6 |
| C1-C2-C18 | 120.7 |
| C3-C2-C18 | 117.8 |
| C2-C3-C4 | 121.5 |
| C3-C4-C5 | 120.4 |
| C4-C5-O6 | 125.7 |
| C4-C5-C13 | 118.7 |
| O6-C5-C13 | 115.7 |
| C5-O6-C7 | 119.2 |
| O6-C7-C8 | 109.8 |
| O6-C7-C9 | 106.3 |
| C8-C7-C9 | 115.2 |
| C7-C9-C10 | 108.3 |
| C7-C9-C11 | 109.1 |

CSc1c(C)ccc(OC(F)(F)F)c1C(F)(F)F

| bond | length (Å) |
| --- | --- |
| C1-S2 | 1.808 |
| S2-C3 | 1.781 |
| C3:C4 | 1.404 |
| C4-C5 | 1.502 |
| C4:C6 | 1.393 |
| C6:C7 | 1.382 |
| C7:C8 | 1.385 |
| C8-O9 | 1.394 |
| O9-C10 | 1.350 |
| C10-F11 | 1.337 |
| C10-F12 | 1.317 |
| C10-F13 | 1.331 |
| C8:C14 | 1.396 |
| C14-C15 | 1.519 |
| C15-F16 | 1.336 |
| C15-F17 | 1.330 |
| C15-F18 | 1.340 |
| C14:C3 | 1.411 |

| angle | value (degrees) |
| --- | --- |
| C1-S2-C3 | 98.9 |
| S2-C3-C4 | 117.9 |
| S2-C3-C14 | 121.4 |
| C4-C3-C14 | 120.6 |
| C3-C4-C5 | 121.9 |
| C3-C4-C6 | 118.8 |
| C5-C4-C6 | 119.3 |
| C4-C6-C7 | 121.2 |
| C6-C7-C8 | 119.7 |
| C7-C8-O9 | 117.0 |
| C7-C8-C14 | 121.3 |
| O9-C8-C14 | 121.6 |
| C8-O9-C10 | 115.9 |
| O9-C10-F11 | 112.2 |